**Conformers (computed, isolated molecules, atoms numbered as in the SMILES, hydrogens last, ±0.4 kJ/mol)**

C=C/C=C(\O)CC#CC:

conformer: shape | energy above the lowest (kJ/mol)
- 1: C1-C2-C3-C4 -178°; C3-C4-O5-H14 -161°; C3-C4-C6-C7 139° | 0.0
- 2: C1-C2-C3-C4 180°; C3-C4-O5-H14 0°; C3-C4-C6-C7 -1° | 2.1
- 3: C1-C2-C3-C4 40°; C3-C4-O5-H14 5°; C3-C4-C6-C7 2° | 5.1
- 4: C1-C2-C3-C4 40°; C3-C4-O5-H14 5°; C3-C4-C6-C7 2° | 5.1
- 5: C1-C2-C3-C4 180°; C3-C4-O5-H14 179°; C3-C4-C6-C7 0° | 7.8

19
C=C/C=C(\O)CC#CC conformer 1, 0.0 kJ/mol
C -2.724 -0.554 -3.125
C -1.626 -0.703 -2.374
C -1.111 0.325 -1.491
C 0.004 0.191 -0.759
O 0.754 -0.944 -0.838
C 0.556 1.278 0.125
C 1.046 0.738 1.396
C 1.470 0.217 2.399
C 1.963 -0.383 3.636
H -3.293 0.366 -3.113
H -3.076 -1.349 -3.766
H -1.074 -1.633 -2.408
H -1.649 1.261 -1.419
H 1.316 -0.983 -0.056
H -0.212 2.029 0.298
H 1.387 1.768 -0.389
H 1.434 0.027 4.494
H 3.026 -0.190 3.764
H 1.809 -1.460 3.626

19
C=C/C=C(\O)CC#CC conformer 2, 2.1 kJ/mol
C 1.028 -0.706 -3.126
C 1.288 0.230 -2.203
C 0.666 0.272 -0.895
C 0.910 1.192 0.049
O 1.784 2.233 -0.074
C 0.273 1.242 1.407
C -0.696 0.182 1.663
C -1.495 -0.695 1.874
C -2.462 -1.760 2.128
H 0.318 -1.498 -2.930
H 1.516 -0.697 -4.088
H 2.011 0.997 -2.465
H -0.054 -0.497 -0.651
H 2.196 2.201 -0.940
H 1.070 1.208 2.153
H -0.204 2.219 1.519
H -2.579 -2.388 1.247
H -3.436 -1.346 2.380
H -2.135 -2.390 2.952

19
C=C/C=C(\O)CC#CC conformer 3, 5.1 kJ/mol
C 1.309 3.198 -0.600
C 0.655 2.170 -1.159
C 0.223 0.947 -0.486
C -0.286 0.895 0.753
O -0.474 1.975 1.558
C -0.771 -0.343 1.448
C -0.609 -1.575 0.685
C -0.476 -2.597 0.058
C -0.315 -3.835 -0.699
H 1.650 3.173 0.427
H 1.568 4.070 -1.182
H 0.419 2.234 -2.216
H 0.243 0.020 -1.041
H -0.254 2.766 1.052
H -1.823 -0.194 1.703
H -0.240 -0.422 2.399
H -1.279 -4.312 -0.868
H 0.323 -4.535 -0.163
H 0.139 -3.636 -1.668

19
C=C/C=C(\O)CC#CC conformer 4, 5.1 kJ/mol
C 1.649 -2.996 0.794
C 1.418 -1.740 1.203
C 0.563 -0.755 0.544
C -0.621 -1.030 -0.023
O -1.191 -2.264 -0.064
C -1.535 -0.030 -0.668
C -1.030 1.339 -0.683
C -0.618 2.472 -0.701
C -0.119 3.844 -0.725
H 1.257 -3.376 -0.141
H 2.284 -3.656 1.366
H 1.912 -1.405 2.109
H 0.858 0.283 0.571
H -0.637 -2.866 0.447
H -1.731 -0.365 -1.688
H -2.494 -0.071 -0.147
H -0.912 4.536 -1.003
H 0.257 4.135 0.254
H 0.690 3.947 -1.445

O=C(c1onc2c1CCC2)N(CCCO)[C@H]1CC[C@H](CO)CC1:

- 1: O1-C2-C3-O4 147°; O1-C2-N11-C12 -6°; C2-N11-C12-C13 -67°; N11-C12-C13-C14 -65°; C12-C13-C14-O15 -63°; N11 on C16 equatorial; C20 on C19 equatorial | 0.0
- 2: O1-C2-C3-O4 -138°; O1-C2-N11-C12 5°; C2-N11-C12-C13 75°; N11-C12-C13-C14 179°; C12-C13-C14-O15 -63°; N11 on C16 equatorial; C20 on C19 equatorial | 0.1
- 3: O1-C2-C3-O4 -151°; O1-C2-N11-C12 -170°; C2-N11-C12-C13 59°; N11-C12-C13-C14 68°; C12-C13-C14-O15 64°; N11 on C16 equatorial; C20 on C19 equatorial | 5.4
- 4: O1-C2-C3-O4 75°; O1-C2-N11-C12 174°; C2-N11-C12-C13 102°; N11-C12-C13-C14 -70°; C12-C13-C14-O15 -64°; N11 on C16 equatorial; C20 on C19 equatorial | 7.3
- 5: O1-C2-C3-O4 -150°; O1-C2-N11-C12 -163°; C2-N11-C12-C13 -112°; N11-C12-C13-C14 -168°; C12-C13-C14-O15 -58°; N11 on C16 equatorial; C20 on C19 equatorial | 7.8